**Conformers (computed, isolated molecules, atoms numbered as in the SMILES, hydrogens last, from a machine-learned potential, ±0.1 kcal/mol)**

**NC(=O)c1coc(/C=C/COC(F)(F)F)c1**

conformer,shape,relative energy (kcal/mol)
1,H17-N1-C2-O3 -169°; N1-C2-C4-C5 -177°; O6-C7-C8-C9 0°; C8-C9-C10-O11 0°; C9-C10-O11-C12 -180°,0.00
2,H17-N1-C2-O3 -10°; N1-C2-C4-C5 14°; O6-C7-C8-C9 -1°; C8-C9-C10-O11 -1°; C9-C10-O11-C12 -180°,0.37
3,H17-N1-C2-O3 -10°; N1-C2-C4-C5 -175°; O6-C7-C8-C9 0°; C8-C9-C10-O11 -122°; C9-C10-O11-C12 -175°,0.43
4,H17-N1-C2-O3 158°; N1-C2-C4-C5 -15°; O6-C7-C8-C9 1°; C8-C9-C10-O11 -121°; C9-C10-O11-C12 -173°,0.48
5,H17-N1-C2-O3 163°; N1-C2-C4-C5 172°; O6-C7-C8-C9 -3°; C8-C9-C10-O11 122°; C9-C10-O11-C12 -95°,1.01

**NC(=O)c1coc(/C=C\COC(F)(F)F)c1**

conformer,shape,relative energy (kcal/mol)
1,H17-N1-C2-O3 166°; N1-C2-C4-C5 175°; O6-C7-C8-C9 0°; C8-C9-C10-O11 -178°; C9-C10-O11-C12 -178°,0.00
2,H17-N1-C2-O3 171°; N1-C2-C4-C5 177°; O6-C7-C8-C9 -157°; C8-C9-C10-O11 -89°; C9-C10-O11-C12 178°,0.07
3,H17-N1-C2-O3 159°; N1-C2-C4-C5 -14°; O6-C7-C8-C9 1°; C8-C9-C10-O11 176°; C9-C10-O11-C12 177°,0.15

**NC(=O)c1csnc1O[C@@H]1[C@@H]2CCCN[C@@H]21**

conformer,shape,relative energy (kcal/mol)
1,H17-N1-C2-O3 176°; N1-C2-C4-C5 178°; N7-C8-O9-C10 -2°; C8-O9-C10-C11 151°,0.00
2,H17-N1-C2-O3 179°; N1-C2-C4-C5 176°; N7-C8-O9-C10 -10°; C8-O9-C10-C11 -80°,0.14
3,H17-N1-C2-O3 1°; N1-C2-C4-C5 -180°; N7-C8-O9-C10 7°; C8-O9-C10-C11 139°,2.25
4,H17-N1-C2-O3 -5°; N1-C2-C4-C5 -154°; N7-C8-O9-C10 34°; C8-O9-C10-C11 161°; hydrogen bond N1-H···N15 2.19 Å,2.86
5,H17-N1-C2-O3 -171°; N1-C2-C4-C5 -177°; N7-C8-O9-C10 -4°; C8-O9-C10-C11 -77°,2.90

**NC(=O)c1csnc1O[C@@H]1[C@H]2CCCN[C@H]21**

conformer,shape,relative energy (kcal/mol)
1,H17-N1-C2-O3 1°; N1-C2-C4-C5 180°; N7-C8-O9-C10 2°; C8-O9-C10-C11 153°,0.00
2,H17-N1-C2-O3 -2°; N1-C2-C4-C5 -179°; N7-C8-O9-C10 -2°; C8-O9-C10-C11 -78°,1.15
3,H17-N1-C2-O3 179°; N1-C2-C4-C5 180°; N7-C8-O9-C10 2°; C8-O9-C10-C11 149°,1.24
4,H17-N1-C2-O3 3°; N1-C2-C4-C5 -179°; N7-C8-O9-C10 0°; C8-O9-C10-C11 153°,1.61
5,H17-N1-C2-O3 177°; N1-C2-C4-C5 179°; N7-C8-O9-C10 2°; C8-O9-C10-C11 150°,3.01

**NC(=O)c1n[nH]c(C(N)=O)n1**

conformer,shape,relative energy (kcal/mol)
1,H12-N1-C2-O3 -180°; N1-C2-C4-N5 0°; N6-C7-C8-N9 180°; C7-C8-N9-H15 180°,0.00
2,H12-N1-C2-O3 180°; N1-C2-C4-N5 180°; N6-C7-C8-N9 -180°; C7-C8-N9-H15 -180°,0.58

**NC(=O)c1nc(C#COC(F)(F)Cc2cc3c(nn2)CC3)n[nH]1**

conformer,shape,relative energy (kcal/mol)
1,H24-N1-C2-O3 175°; N1-C2-C4-N5 -1°; C8-O9-C10-F11 -166°; O9-C10-C13-C14 -59°; C10-C13-C14-C15 -66°,0.00
2,H24-N1-C2-O3 1°; N1-C2-C4-N5 -1°; C8-O9-C10-F11 -158°; O9-C10-C13-C14 -54°; C10-C13-C14-C15 94°,0.71
3,H24-N1-C2-O3 -180°; N1-C2-C4-N5 0°; C8-O9-C10-F11 66°; O9-C10-C13-C14 -60°; C10-C13-C14-C15 84°,0.74
4,H24-N1-C2-O3 179°; N1-C2-C4-N5 0°; C8-O9-C10-F11 53°; O9-C10-C13-C14 -64°; C10-C13-C14-C15 77°,1.42
5,H24-N1-C2-O3 0°; N1-C2-C4-N5 0°; C8-O9-C10-F11 -57°; O9-C10-C13-C14 178°; C10-C13-C14-C15 74°,1.66